Calculated isomers (isolated molecules, 298.15 K)

**C4H5N3O2 (±0.19 kcal/mol)**

{"isomer": "[N-]=[N+]=N/C=C/CC(=O)O", "enthalpy_above_the_lowest_of_these_kcal_per_mol": 1.1}
{"isomer": "[N-]=[N+]=N/C=C\\CC(=O)O", "enthalpy_above_the_lowest_of_these_kcal_per_mol": 0.0}

**C12H9F2N3 (±0.3 kcal/mol)**

{"isomer": "FC(F)c1cc(/C=N\\c2ccccc2)ncn1", "enthalpy_above_the_lowest_of_these_kcal_per_mol": 5.2}
{"isomer": "FC(F)c1cc(/C=N/c2ccccc2)ncn1", "enthalpy_above_the_lowest_of_these_kcal_per_mol": 0.0}

**C16H13N3O (±0.9 kcal/mol)**

{"isomer": "CO/C(=C\\c1ccc2ccncc2c1)c1cccnn1", "enthalpy_above_the_lowest_of_these_kcal_per_mol": 64.0}
{"isomer": "COc1ccccc1/N=C/c1cccc2nnccc12", "enthalpy_above_the_lowest_of_these_kcal_per_mol": 62.4}
{"isomer": "CN(c1cc2ccccc2o1)c1cccc2cn[nH]c12", "enthalpy_above_the_lowest_of_these_kcal_per_mol": 38.0}
{"isomer": "O=C(Nc1ccccc1)Nc1cccc2ccncc12", "enthalpy_above_the_lowest_of_these_kcal_per_mol": 2.3}
{"isomer": "O=C(Nc1ccccc1)Nc1cnc2ccccc2c1", "enthalpy_above_the_lowest_of_these_kcal_per_mol": 0.0}

**C8H12O2 (±0.2 kcal/mol)**

{"isomer": "C=CO[C@@H](C=C)/C=C\\OC", "enthalpy_above_the_lowest_of_these_kcal_per_mol": 0.5}
{"isomer": "C=CO[C@@H](C=C)/C=C/OC", "enthalpy_above_the_lowest_of_these_kcal_per_mol": 0.0}

**C9H9Br (±0.2 kcal/mol)**

{"isomer": "BrC/C=C\\c1ccccc1", "enthalpy_above_the_lowest_of_these_kcal_per_mol": 1.2}
{"isomer": "BrC/C=C/c1ccccc1", "enthalpy_above_the_lowest_of_these_kcal_per_mol": 0.0}

**C19H32N2O2 (±0.3 kcal/mol)**

{"isomer": "CC[C@@H](C)c1nc2c([nH]1)C[C@@H](C(=O)OC)C[C@@H](C)[C@H]2C(C)(C)C", "enthalpy_above_the_lowest_of_these_kcal_per_mol": 4.5}
{"isomer": "CC[C@@H](C)c1nc2c([nH]1)C[C@H](C(=O)OC)C[C@@H](C)[C@H]2C(C)(C)C", "enthalpy_above_the_lowest_of_these_kcal_per_mol": 1.8}
{"isomer": "CC[C@@H](C)c1nc2c([nH]1)C[C@@H](C(=O)OC)C[C@H](C)[C@@H]2C(C)(C)C", "enthalpy_above_the_lowest_of_these_kcal_per_mol": 1.0}
{"isomer": "CC[C@@H](C)c1nc2c([nH]1)C[C@@H](C(=O)OC)C[C@@H](C)[C@@H]2C(C)(C)C", "enthalpy_above_the_lowest_of_these_kcal_per_mol": 0.0}

**C17H20N2O2 (±0.3 kcal/mol)**

{"isomer": "CC(=O)[C@@]1(/C=N\\c2ccncc2)C[C@@H]2CCC[C@@H]3O[C@@]23C1", "enthalpy_above_the_lowest_of_these_kcal_per_mol": 50.1}
{"isomer": "CC(=O)[C@@]1(/C=N/c2ccncc2)C[C@@H]2CCC[C@H]3O[C@@]23C1", "enthalpy_above_the_lowest_of_these_kcal_per_mol": 0.2}
{"isomer": "CC(=O)[C@@]1(/C=N/c2ccncc2)C[C@H]2CCC[C@@H]3O[C@]23C1", "enthalpy_above_the_lowest_of_these_kcal_per_mol": 0.0}

**C10H11NO (±0.2 kcal/mol)**

{"isomer": "CO/C=C\\C=N/c1ccccc1", "enthalpy_above_the_lowest_of_these_kcal_per_mol": 2.9}
{"isomer": "CO/C=C\\C=N\\c1ccccc1", "enthalpy_above_the_lowest_of_these_kcal_per_mol": 0.6}
{"isomer": "CO/C=C/C=N\\c1ccccc1", "enthalpy_above_the_lowest_of_these_kcal_per_mol": 0.0}